**Geometry and vibrations of CO[C@@H]1[C@H]2CSCS[C@@H]2CC[C@@H]1B(O)O, C9H17BO3S2 (computed, gas phase, Å, at the energy minimum)**

Vibrational wavenumbers, cm⁻¹: 46, 50, 67, 81, 88, 133, 164, 171, 189, 255, 283, 299, 306, 318, 357, 369, 403, 420, 444, 466, 518, 572, 577, 626, 678, 684, 721, 761, 776, 807, 817, 831, 867, 879, 911, 944, 1006, 1013, 1033, 1047, 1064, 1094, 1103, 1121, 1127, 1135, 1157, 1174, 1188, 1192, 1221, 1235, 1242, 1251, 1261, 1284, 1306, 1314, 1328, 1358, 1369, 1374, 1375, 1410, 1427, 1434, 1465, 1471, 1483, 1495, 1502, 1504, 1518, 2971, 2997, 3015, 3016, 3021, 3032, 3048, 3061, 3073, 3080, 3092, 3102, 3120, 3130, 3142, 3688, 3846
Zero-point energy: 167.8 kcal/mol
Entropy at 298.15 K (vibrations below 60 cm^-1 counted as 60): 522.4 J/(mol K)
Rotational constants (GHz): 0.742, 0.363, 0.283

32
CO[C@@H]1[C@H]2CSCS[C@@H]2CC[C@@H]1B(O)O C9H17BO3S2
H -1.8336 -1.4558 -1.0058
C -2.1433 0.0466 0.5173
H 0.3664 0.8714 1.3912
H 0.2113 3.5357 0.3863
H 1.4455 2.8509 1.4689
H -3.1700 0.2415 0.2112
S 0.2676 -3.2614 0.0901
C -0.2729 -1.5778 0.4781
C 0.2386 0.8337 0.3000
C 2.1391 -0.8584 0.0397
H 0.4712 -0.5987 -1.2659
H 0.3414 1.9216 -1.9757
H 2.7125 0.0651 0.0834
S 2.4702 -1.7377 1.5800
H -2.3566 -2.1070 0.5434
H -2.7190 1.2633 -3.0836
H 2.4876 -3.9340 0.5831
O -0.4782 1.7856 -2.4723
C 1.1714 3.0170 0.4246
H 1.5345 -3.8428 2.0751
C -1.2226 1.1251 -0.0707
H -2.1146 0.0919 1.6103
H -0.1979 -1.4704 1.5625
H -1.5027 2.0805 0.3911
O 1.1355 1.7886 -0.2786
H 1.9271 3.6345 -0.0523
C 1.7605 -3.3427 1.1357
C -1.7220 -1.3531 0.0772
C 0.6497 -0.5530 -0.1857
B -1.4461 1.3287 -1.6338
O -2.6839 1.0666 -2.1444
H 2.5334 -1.4557 -0.7802